Computed positions (Å), relaxed molecules. Atoms in the order of the SMILES, hydrogens last

**N#Cc1ccc(N(S)C(=O)O)cc1**

Positions:
N1 0.007 -4.653 -1.892
C2 -0.014 -3.565 -1.493
C3 -0.039 -2.221 -0.995
C4 0.093 -1.983 0.373
C5 0.063 -0.684 0.857
C6 -0.091 0.378 -0.028
N7 -0.145 1.720 0.462
S8 -1.406 2.733 -0.057
C9 0.825 2.143 1.353
O10 1.769 1.474 1.690
O11 0.597 3.389 1.799
C12 -0.222 0.145 -1.393
C13 -0.198 -1.152 -1.878
H14 0.214 -2.814 1.053
H15 0.175 -0.496 1.913
H16 -2.321 2.372 0.858
H17 1.339 3.581 2.384
H18 -0.348 0.976 -2.070
H19 -0.297 -1.342 -2.937

Double bond: C9=O10
Triple bond: N1#C2
Aromatic bonds: C3:C4, C3:C13, C4:C5, C5:C6, C6:C12, C12:C13

Angles: N1–C2–C3 180°, C2–C3–C4 120°, C2–C3–C13 120°, C4–C3–C13 120°, C3–C4–C5 120°, C4–C5–C6 120°, C5–C6–N7 120°, C5–C6–C12 120°, N7–C6–C12 119°, C6–N7–S8 119°, C6–N7–C9 119°, S8–N7–C9 122°, N7–C9–O10 124°, N7–C9–O11 112°, O10–C9–O11 124°, C6–C12–C13 120°, C3–C13–C12 120°

**Cc1ccc([Si](C)(C)C)cc1**

Positions:
C1 3.949 1.388 -1.159
C2 2.593 0.895 -0.741
C3 1.646 1.770 -0.208
C4 0.382 1.320 0.149
C5 0.009 -0.022 -0.006
Si6 -1.701 -0.599 0.490
C7 -1.857 -2.432 0.167
C8 -2.976 0.336 -0.505
C9 -1.960 -0.251 2.308
C10 0.968 -0.891 -0.537
C11 2.236 -0.443 -0.896
H12 4.272 2.222 -0.539
H13 3.932 1.731 -2.194
H14 4.694 0.597 -1.085
H15 1.904 2.813 -0.071
H16 -0.325 2.031 0.563
H17 -1.122 -3.001 0.739
H18 -1.721 -2.668 -0.888
H19 -2.848 -2.784 0.461
H20 -2.883 1.412 -0.350
H21 -2.855 0.144 -1.572
H22 -3.988 0.045 -0.220
H23 -1.859 0.814 2.521
H24 -2.956 -0.562 2.630
H25 -1.227 -0.782 2.916
H26 0.731 -1.939 -0.671
H27 2.958 -1.141 -1.301

Aromatic bonds: C2:C3, C2:C11, C3:C4, C4:C5, C5:C10, C10:C11

Angles: C1–C2–C3 121°, C1–C2–C11 121°, C3–C2–C11 118°, C2–C3–C4 121°, C3–C4–C5 122°, C4–C5–Si6 121°, C4–C5–C10 117°, Si6–C5–C10 122°, C5–Si6–C7 109°, C5–Si6–C8 109°, C5–Si6–C9 109°, C7–Si6–C8 110°, C7–Si6–C9 110°, C8–Si6–C9 109°, C5–C10–C11 121°, C2–C11–C10 121°

**O=C/C=N/OC(=O)Cc1cccs1**

Positions:
O1 0.894 3.830 -3.798
C2 0.149 2.964 -3.407
C3 0.625 1.841 -2.569
N4 -0.262 0.989 -2.230
O5 0.317 -0.002 -1.436
C6 -0.586 -0.981 -1.070
O7 -1.708 -1.050 -1.461
C8 0.089 -1.907 -0.087
C9 0.120 -1.294 1.282
C10 -0.867 -1.333 2.229
C11 -0.530 -0.609 3.405
C12 0.705 -0.033 3.325
S13 1.459 -0.364 1.826
H14 -0.924 2.950 -3.643
H15 1.670 1.780 -2.280
H16 1.096 -2.131 -0.435
H17 -0.491 -2.826 -0.065
H18 -1.798 -1.860 2.083
H19 -1.171 -0.524 4.268
H20 1.212 0.561 4.066

Double bonds: O1=C2, C3=N4, C6=O7
Aromatic bonds: C9:C10, C9:S13, C10:C11, C11:C12, C12:S13

Angles: O1–C2–C3 122°, C2–C3–N4 116°, C3–N4–O5 110°, N4–O5–C6 113°, O5–C6–O7 125°, O5–C6–C8 108°, O7–C6–C8 127°, C6–C8–C9 111°, C8–C9–C10 127°, C8–C9–S13 122°, C10–C9–S13 111°, C9–C10–C11 113°, C10–C11–C12 112°, C11–C12–S13 112°, C9–S13–C12 92°

C3=N4 E: C2 and O5 on opposite sides

**CS[C@@H](Cl)CC(=O)O**

Positions:
C1 -1.446 -0.781 2.477
S2 -1.431 -1.103 0.709
C3 -0.023 -0.100 0.247
Cl4 1.514 -0.690 0.981
C5 0.120 -0.101 -1.260
C6 1.080 0.964 -1.723
O7 1.313 1.988 -1.139
O8 1.626 0.652 -2.911
H9 -2.287 -1.333 2.888
H10 -0.523 -1.133 2.931
H11 -1.583 0.280 2.673
H12 -0.140 0.914 0.620
H13 0.438 -1.077 -1.621
H14 -0.848 0.124 -1.714
H15 2.191 1.396 -3.156

Double bond: C6=O7

Angles: C1–S2–C3 99°, S2–C3–Cl4 112°, S2–C3–C5 109°, Cl4–C3–C5 109°, C3–C5–C6 111°, C5–C6–O7 125°, C5–C6–O8 111°, O7–C6–O8 123°

C3 [C@@H]: H12, Cl4, C5 clockwise seen from S2

**C#Cc1cccnc1S**

Positions:
C1 2.856 -1.038 1.041
C2 1.748 -0.688 0.716
C3 0.451 -0.258 0.309
C4 -0.688 -0.588 1.040
C5 -1.927 -0.147 0.602
C6 -1.980 0.613 -0.558
N7 -0.906 0.944 -1.279
C8 0.281 0.518 -0.854
S9 1.700 0.951 -1.797
H10 3.831 -1.347 1.327
H11 -0.587 -1.182 1.936
H12 -2.830 -0.384 1.144
H13 -2.927 0.978 -0.935
H14 0.978 1.628 -2.696

Triple bond: C1#C2
Aromatic bonds: C3:C4, C3:C8, C4:C5, C5:C6, C6:N7, N7:C8

Angles: C1–C2–C3 179°, C2–C3–C4 122°, C2–C3–C8 121°, C4–C3–C8 118°, C3–C4–C5 119°, C4–C5–C6 118°, C5–C6–N7 124°, C6–N7–C8 118°, C3–C8–N7 123°, C3–C8–S9 119°, N7–C8–S9 118°

**CP(C)[C@@H](CC(F)F)N=O**

Positions:
C1 -0.328 -0.836 2.407
P2 0.080 -1.017 0.628
C3 -1.555 -1.507 -0.048
C4 0.164 0.782 0.103
C5 0.586 0.942 -1.347
C6 2.039 0.607 -1.547
F7 2.380 0.826 -2.844
F8 2.814 1.433 -0.788
N9 -1.138 1.388 0.426
O10 -1.831 1.620 -0.541
H11 -0.516 -1.830 2.812
H12 -1.198 -0.206 2.575
H13 0.529 -0.418 2.932
H14 -1.710 -2.557 0.195
H15 -1.551 -1.417 -1.134
H16 -2.380 -0.923 0.353
H17 0.879 1.244 0.786
H18 0.435 1.974 -1.666
H19 -0.006 0.310 -2.008
H20 2.306 -0.418 -1.294

Double bond: N9=O10

Angles: C1–P2–C3 101°, C1–P2–C4 101°, C3–P2–C4 101°, P2–C4–C5 112°, P2–C4–N9 107°, C5–C4–N9 114°, C4–C5–C6 112°, C5–C6–F7 109°, C5–C6–F8 110°, F7–C6–F8 107°, C4–N9–O10 114°

C4 [C@@H]: H17, C5, N9 clockwise seen from P2

**C[C@@H]1C(=O)OC[C@H]1[SiH3]**

Positions:
C1 -1.387 1.514 -0.107
C2 -0.784 0.137 -0.299
C3 -1.666 -0.963 0.274
O4 -2.861 -1.003 0.298
O5 -0.893 -1.949 0.789
C6 0.497 -1.637 0.592
C7 0.558 -0.124 0.394
Si8 2.065 0.474 -0.547
H9 -1.497 1.735 0.954
H10 -0.755 2.280 -0.554
H11 -2.372 1.560 -0.564
H12 -0.700 -0.085 -1.370
H13 1.040 -1.988 1.464
H14 0.843 -2.183 -0.289
H15 0.530 0.356 1.377
H16 3.299 0.132 0.187
H17 2.083 -0.190 -1.867
H18 2.000 1.936 -0.733

Double bond: C3=O4

Angles: C1–C2–C3 112°, C1–C2–C7 116°, C3–C2–C7 102°, C2–C3–O4 128°, C2–C3–O5 110°, O4–C3–O5 123°, C3–O5–C6 110°, O5–C6–C7 106°, C2–C7–C6 101°, C2–C7–Si8 115°, C6–C7–Si8 114°

**C[S@@](=O)CSSCc1ccco1**

Positions:
C1 -0.469 -2.709 2.814
S2 0.265 -1.414 1.808
O3 0.033 -1.806 0.395
C4 -0.972 -0.158 2.230
S5 -0.670 1.390 1.346
S6 -1.988 1.343 -0.187
C7 -1.122 0.415 -1.513
C8 0.184 0.984 -1.880
C9 1.455 0.580 -1.628
C10 2.312 1.572 -2.204
C11 1.492 2.501 -2.754
O12 0.188 2.162 -2.568
H13 0.131 -3.604 2.664
H14 -1.487 -2.879 2.469
H15 -0.449 -2.418 3.862
H16 -1.962 -0.536 1.975
H17 -0.893 0.035 3.302
H18 -1.828 0.463 -2.344
H19 -0.996 -0.613 -1.186
H20 1.724 -0.317 -1.097
H21 3.387 1.592 -2.209
H22 1.666 3.413 -3.293

Double bond: S2=O3
Aromatic bonds: C8:C9, C8:O12, C9:C10, C10:C11, C11:O12

Angles: C1–S2–O3 106°, C1–S2–C4 95°, O3–S2–C4 107°, S2–C4–S5 111°, C4–S5–S6 104°, S5–S6–C7 105°, S6–C7–C8 114°, C7–C8–C9 132°, C7–C8–O12 118°, C9–C8–O12 110°, C8–C9–C10 106°, C9–C10–C11 106°, C10–C11–O12 111°, C8–O12–C11 107°